Computed vibrations (isolated molecules, harmonic):

**C[C@@H]1CCC[C@H](C(N)=O)[C@H](CO)CC1, C11H21NO2**

Harmonic vibrations (cm^-1): 66, 72, 94, 142, 160, 169, 197, 206, 219, 234, 259, 271, 302, 329, 364, 382, 390, 427, 460, 492, 528, 585, 600, 640, 702, 734, 774, 806, 825, 848, 865, 894, 924, 946, 968, 976, 998, 1029, 1058, 1068, 1090, 1107, 1114, 1132, 1143, 1152, 1168, 1186, 1233, 1243, 1261, 1270, 1288, 1307, 1316, 1341, 1348, 1353, 1366, 1387, 1391, 1397, 1400, 1408, 1415, 1419, 1435, 1450, 1485, 1486, 1491, 1499, 1505, 1507, 1516, 1527, 1627, 1742, 2990, 3002, 3004, 3016, 3021, 3023, 3024, 3037, 3046, 3055, 3057, 3061, 3069, 3081, 3094, 3099, 3107, 3113, 3608, 3725, 3751
Zero-point energy: 834.3 kJ/mol
Entropy at 298.15 K (vibrations below 60 cm^-1 counted as 60): 494.0 J/(mol K)
Rotational constants (GHz): 1.045, 0.458, 0.416

**C[C@@H]1CCC[C@@](C)([C@@H](C)N(C)C(=O)n2ncc(N)n2)C1, C14H25N5O**

Harmonic vibrations (cm^-1): 26, 38, 46, 70, 107, 111, 122, 173, 179, 206, 219, 235, 240, 244, 253, 257, 268, 284, 296, 323, 324, 344, 352, 390, 416, 432, 441, 453, 465, 514, 520, 562, 626, 654, 668, 696, 728, 741, 751, 760, 795, 838, 854, 870, 879, 894, 918, 961, 970, 982, 986, 1010, 1014, 1040, 1055, 1060, 1083, 1104, 1110, 1132, 1134, 1150, 1155, 1167, 1180, 1202, 1226, 1244, 1259, 1279, 1302, 1311, 1320, 1326, 1327, 1341, 1368, 1377, 1386, 1391, 1395, 1406, 1411, 1413, 1418, 1426, 1460, 1478, 1483, 1485, 1494, 1496, 1500, 1501, 1504, 1504, 1506, 1511, 1517, 1519, 1533, 1598, 1662, 1773, 2998, 3000, 3012, 3020, 3024, 3038, 3039, 3048, 3056, 3060, 3067, 3075, 3084, 3097, 3104, 3106, 3120, 3127, 3130, 3135, 3145, 3159, 3269, 3564, 3666
Zero-point energy: 1038.8 kJ/mol
Entropy at 298.15 K (vibrations below 60 cm^-1 counted as 60): 600.0 J/(mol K)
Rotational constants (GHz): 0.689, 0.191, 0.179

**C[C@@H]1CCC[C@@](C)([C@H](C)N(C)C(=O)n2ncc(N)n2)C1, C14H25N5O**

Harmonic vibrations (cm^-1): 22, 35, 60, 65, 97, 110, 143, 146, 167, 196, 202, 219, 235, 236, 247, 266, 281, 303, 319, 326, 335, 341, 367, 378, 389, 407, 418, 434, 479, 493, 539, 582, 657, 663, 670, 702, 723, 730, 757, 763, 798, 834, 850, 867, 877, 892, 918, 956, 976, 990, 992, 1008, 1011, 1040, 1046, 1050, 1084, 1104, 1110, 1122, 1136, 1144, 1154, 1154, 1179, 1203, 1217, 1242, 1259, 1287, 1305, 1311, 1317, 1321, 1348, 1360, 1367, 1378, 1386, 1388, 1397, 1402, 1415, 1418, 1422, 1430, 1455, 1470, 1480, 1484, 1487, 1490, 1497, 1500, 1502, 1505, 1507, 1512, 1520, 1523, 1533, 1598, 1662, 1774, 2999, 3006, 3014, 3029, 3037, 3039, 3044, 3051, 3055, 3057, 3066, 3069, 3080, 3103, 3120, 3122, 3125, 3129, 3136, 3143, 3143, 3173, 3268, 3563, 3665
Zero-point energy: 1039.0 kJ/mol
Entropy at 298.15 K (vibrations below 60 cm^-1 counted as 60): 603.0 J/(mol K)
Rotational constants (GHz): 0.482, 0.244, 0.214

**C[C@@H]1CCC[C@](C)([C@@H](C)N(C)C(=O)n2ncc(N)n2)C1, C14H25N5O**

Harmonic vibrations (cm^-1): 24, 29, 41, 58, 104, 118, 134, 156, 174, 180, 221, 234, 239, 241, 242, 254, 267, 282, 296, 319, 324, 351, 364, 382, 392, 424, 437, 449, 467, 502, 517, 580, 632, 662, 667, 708, 726, 738, 752, 761, 808, 835, 844, 865, 874, 905, 917, 959, 973, 985, 988, 1003, 1027, 1037, 1040, 1067, 1087, 1103, 1110, 1121, 1130, 1153, 1155, 1171, 1194, 1203, 1221, 1247, 1256, 1275, 1305, 1312, 1319, 1322, 1328, 1346, 1374, 1375, 1382, 1389, 1393, 1407, 1412, 1417, 1418, 1425, 1453, 1479, 1481, 1485, 1490, 1497, 1499, 1503, 1504, 1506, 1509, 1513, 1516, 1519, 1532, 1599, 1662, 1776, 3000, 3009, 3022, 3025, 3027, 3033, 3036, 3051, 3057, 3061, 3064, 3077, 3089, 3096, 3098, 3105, 3107, 3127, 3130, 3136, 3139, 3160, 3268, 3561, 3663
Zero-point energy: 1038.3 kJ/mol
Entropy at 298.15 K (vibrations below 60 cm^-1 counted as 60): 603.8 J/(mol K)
Rotational constants (GHz): 0.881, 0.154, 0.151

**C[C@@H]1CCC[C@@](C)(OC(F)(F)F)[C@@H]1F, C9H14F4O**

Harmonic vibrations (cm^-1): 45, 76, 99, 148, 162, 206, 224, 251, 257, 278, 295, 324, 340, 349, 390, 432, 444, 493, 535, 565, 602, 631, 652, 704, 758, 815, 865, 878, 895, 950, 972, 987, 1001, 1008, 1033, 1068, 1082, 1110, 1164, 1185, 1187, 1190, 1201, 1246, 1260, 1281, 1310, 1322, 1331, 1355, 1363, 1388, 1391, 1407, 1416, 1422, 1424, 1487, 1494, 1503, 1505, 1505, 1511, 1514, 3031, 3038, 3045, 3052, 3053, 3060, 3063, 3082, 3095, 3113, 3117, 3124, 3144, 3151
Zero-point energy: 600.9 kJ/mol
Entropy at 298.15 K (vibrations below 60 cm^-1 counted as 60): 473.0 J/(mol K)
Rotational constants (GHz): 1.147, 0.467, 0.447

**C[C@@H]1CCC[C@](C)(OC(F)(F)F)[C@@H]1F, C9H14F4O**

Harmonic vibrations (cm^-1): 44, 80, 102, 136, 182, 200, 227, 255, 264, 281, 285, 311, 335, 352, 389, 431, 455, 497, 528, 547, 626, 632, 656, 696, 762, 831, 857, 878, 906, 953, 963, 987, 1001, 1010, 1024, 1061, 1080, 1109, 1165, 1170, 1178, 1186, 1221, 1242, 1259, 1290, 1316, 1319, 1331, 1351, 1370, 1382, 1388, 1406, 1415, 1418, 1424, 1488, 1494, 1503, 1504, 1511, 1513, 1519, 3031, 3037, 3040, 3041, 3056, 3063, 3084, 3090, 3093, 3108, 3115, 3128, 3143, 3153
Zero-point energy: 601.0 kJ/mol
Entropy at 298.15 K (vibrations below 60 cm^-1 counted as 60): 472.2 J/(mol K)
Rotational constants (GHz): 1.251, 0.465, 0.417